Proton affinities, computed (isolated molecules, 298.15 K, ±0.6 kcal/mol)

CC(C)c1cccc(S(=O)(=O)NCCN)c1:

| ion formed | atom | proton affinity (kcal/mol) |
| --- | --- | --- |
| CC(C)c1cccc(S(=O)(=O)NCC[NH3+])c1 | N | 228.0 |

CC(C)c1cccc(S(=O)(=O)NCCl)c1:

| ion formed | atom | proton affinity (kcal/mol) |
| --- | --- | --- |
| CC(C)c1cccc(S(=O)(=[OH+])NCCl)c1 | O | 194.7 |

CC(C)c1cccc(S(=O)(=O)NCF)c1:

| ion formed | atom | proton affinity (kcal/mol) |
| --- | --- | --- |
| CC(C)c1cccc(S(=O)(=[OH+])NCF)c1 | O | 193.9 |

CC(C)c1cccc(S(=O)(=O)NCS(C)(=O)=O)c1:

| ion formed | atom | proton affinity (kcal/mol) |
| --- | --- | --- |
| CC(C)c1cccc(S(=O)(=O)NCS(C)(=O)=[OH+])c1 | O | 204.4 |
| CC(C)c1cccc(S(=O)(=[OH+])NCS(C)(=O)=O)c1 | O | 202.1 |

CCCNS(=O)(=O)c1cccc(Br)c1:

| ion formed | atom | proton affinity (kcal/mol) |
| --- | --- | --- |
| CCCNS(=O)(=[OH+])c1cccc(Br)c1 | O | 197.4 |

CCCNS(=O)(=O)c1cccc(C#N)c1:

| ion formed | atom | proton affinity (kcal/mol) |
| --- | --- | --- |
| CCCNS(=O)(=[OH+])c1cccc(C#N)c1 | O | 192.6 |
| CCCNS(=O)(=O)c1cccc(C#[NH+])c1 | N | 191.2 |

CCCNS(=O)(=O)c1cccc(C(=O)OC)c1:

| ion formed | atom | proton affinity (kcal/mol) |
| --- | --- | --- |
| CCCNS(=O)(=O)c1cccc(C(=[OH+])OC)c1 | O | 199.5 |
| CCCNS(=O)(=[OH+])c1cccc(C(=O)OC)c1 | O | 198.9 |
| CCCNS(=O)(=O)c1cccc(C(=O)[OH+]C)c1 | O | 178.1 |

CCCNS(=O)(=O)c1cccc(C(C)(C)C)c1:

| ion formed | atom | proton affinity (kcal/mol) |
| --- | --- | --- |
| CCCNS(=O)(=[OH+])c1cccc(C(C)(C)C)c1 | O | 202.7 |